## Reaction energies (computed, isolated molecules, 298.15 K, ±0.8 kcal/mol)

{"reaction": "NCc1cccc(NCBr)c1 + ammonia, N = NCNc1cccc(CN)c1 + hydrogen bromide, Br", "heat_of_reaction_kcal_per_mol": 5.5, "delta_g_kcal_per_mol": 6.0}
{"reaction": "NCc1cccc(NCC(N)=O)c1 + nitric acid, O[N+](=O)[O-] = NCc1cccc(NCC(N)=O)c1[N+](=O)[O-] + water, O", "heat_of_reaction_kcal_per_mol": -29.2, "delta_g_kcal_per_mol": -26.9}
{"reaction": "NCc1cccc(NCC2CC2)c1 + chlorine, ClCl = NCc1cccc(NCC2CC2Cl)c1 + hydrogen chloride, Cl", "heat_of_reaction_kcal_per_mol": -28.0, "delta_g_kcal_per_mol": -26.9}
{"reaction": "NCc1cccc(NCC=O)c1 + methylamine, CN = CN=CCNc1cccc(CN)c1 + water, O", "heat_of_reaction_kcal_per_mol": -5.5, "delta_g_kcal_per_mol": -4.1}
{"reaction": "NCc1cccc(NCCl)c1 + methane, C = methylamine, CN + Cc1cccc(NCCl)c1", "heat_of_reaction_kcal_per_mol": 4.2, "delta_g_kcal_per_mol": 1.7}
{"reaction": "NCc1cccc(NCO)c1 + nitric acid, O[N+](=O)[O-] = NCc1cccc(NCO)c1[N+](=O)[O-] + water, O", "heat_of_reaction_kcal_per_mol": -28.5, "delta_g_kcal_per_mol": -26.2}